## Reaction enthalpies from bond strengths, computed (isolated molecules, 298.15 K, bond dissociation enthalpies in kcal/mol, from a machine-learned potential, ±0.5 kcal/mol)

NC(=O)c1ccno1 + chlorine, ClCl -> hydrogen chloride, Cl + NC(=O)c1oncc1Cl; broken H-C in NC(=O)c1ccno1 122.9, Cl-Cl in chlorine, ClCl 57.8; formed H-Cl in hydrogen chloride, Cl 103.0, C-Cl in NC(=O)c1oncc1Cl 100.3; ΔH 180.7 - 203.3 = -22.6 kcal/mol

NCc1cc(Br)on1 + bromine, BrBr -> Brc1cc(Br)on1 + NCBr; broken C-C in NCc1cc(Br)on1 101.6, Br-Br in bromine, BrBr 46.0; formed C-Br in Brc1cc(Br)on1 82.6, C-Br in NCBr 68.1; ΔH 147.6 - 150.7 = -3.1 kcal/mol